# Conformers (computed, gas phase, atoms numbered as in the SMILES, hydrogens last, ±0.1 kcal/mol)

## COc1ccc(CCCc2ccncc2)cc1

conformer  shape                                                                                         ΔE (kcal/mol)
1          C1-O2-C3-C4 2°; C5-C6-C7-C8 120°; C6-C7-C8-C9 -59°; C7-C8-C9-C10 -60°; C8-C9-C10-C11 -61°     0.00
2          C1-O2-C3-C4 -179°; C5-C6-C7-C8 -119°; C6-C7-C8-C9 59°; C7-C8-C9-C10 61°; C8-C9-C10-C11 62°    0.15
3          C1-O2-C3-C4 -179°; C5-C6-C7-C8 -72°; C6-C7-C8-C9 -64°; C7-C8-C9-C10 178°; C8-C9-C10-C11 87°   0.45
4          C1-O2-C3-C4 -180°; C5-C6-C7-C8 -104°; C6-C7-C8-C9 62°; C7-C8-C9-C10 -180°; C8-C9-C10-C11 88°  0.57
5          C1-O2-C3-C4 180°; C5-C6-C7-C8 -85°; C6-C7-C8-C9 179°; C7-C8-C9-C10 63°; C8-C9-C10-C11 73°     0.73

## CP(C)(=O)CCCBr

conformer  shape                                                    ΔE (kcal/mol)
1          C1-P2-C5-C6 -151°; P2-C5-C6-C7 -62°; C5-C6-C7-Br8 -61°   0.00
2          C1-P2-C5-C6 80°; P2-C5-C6-C7 75°; C5-C6-C7-Br8 67°       0.06
3          C1-P2-C5-C6 175°; P2-C5-C6-C7 -176°; C5-C6-C7-Br8 -65°   0.15
4          C1-P2-C5-C6 -179°; P2-C5-C6-C7 -71°; C5-C6-C7-Br8 -179°  0.73
5          C1-P2-C5-C6 75°; P2-C5-C6-C7 -179°; C5-C6-C7-Br8 -63°    1.02

## CP(C)CCCBr

conformer  shape                                                    ΔE (kcal/mol)
1          C1-P2-C4-C5 77°; P2-C4-C5-C6 178°; C4-C5-C6-Br7 66°      0.00
2          C1-P2-C4-C5 179°; P2-C4-C5-C6 -66°; C4-C5-C6-Br7 -66°    0.09
3          C1-P2-C4-C5 -75°; P2-C4-C5-C6 180°; C4-C5-C6-Br7 65°     0.13
4          C1-P2-C4-C5 76°; P2-C4-C5-C6 177°; C4-C5-C6-Br7 180°     0.20
5          C1-P2-C4-C5 -177°; P2-C4-C5-C6 -66°; C4-C5-C6-Br7 -179°  0.50

## CP(C)CCCC(F)F

conformer  shape                                                                     ΔE (kcal/mol)
1          C1-P2-C4-C5 -75°; P2-C4-C5-C6 -177°; C4-C5-C6-C7 180°; C5-C6-C7-F8 64°    0.00
2          C1-P2-C4-C5 -75°; P2-C4-C5-C6 -65°; C4-C5-C6-C7 -179°; C5-C6-C7-F8 -59°   0.30
3          C1-P2-C4-C5 -75°; P2-C4-C5-C6 -172°; C4-C5-C6-C7 -64°; C5-C6-C7-F8 -177°  0.45
4          C1-P2-C4-C5 -70°; P2-C4-C5-C6 -54°; C4-C5-C6-C7 -55°; C5-C6-C7-F8 -57°    0.50
5          C1-P2-C4-C5 50°; P2-C4-C5-C6 179°; C4-C5-C6-C7 179°; C5-C6-C7-F8 64°      0.98

## CP(C)CCCC=O

conformer  shape                                                                  ΔE (kcal/mol)
1          C1-P2-C4-C5 75°; P2-C4-C5-C6 179°; C4-C5-C6-C7 72°; C5-C6-C7-O8 7°     0.00
2          C1-P2-C4-C5 176°; P2-C4-C5-C6 55°; C4-C5-C6-C7 -88°; C5-C6-C7-O8 -25°  0.21
3          C1-P2-C4-C5 76°; P2-C4-C5-C6 65°; C4-C5-C6-C7 179°; C5-C6-C7-O8 2°     0.31
4          C1-P2-C4-C5 74°; P2-C4-C5-C6 177°; C4-C5-C6-C7 178°; C5-C6-C7-O8 -2°   0.42
5          C1-P2-C4-C5 -178°; P2-C4-C5-C6 178°; C4-C5-C6-C7 70°; C5-C6-C7-O8 6°   0.44

## CP(C)CCCCF

conformer  shape                                                                     ΔE (kcal/mol)
1          C1-P2-C4-C5 -176°; P2-C4-C5-C6 -176°; C4-C5-C6-C7 -179°; C5-C6-C7-F8 64°  0.00
2          C1-P2-C4-C5 178°; P2-C4-C5-C6 68°; C4-C5-C6-C7 180°; C5-C6-C7-F8 -62°     0.27
3          C1-P2-C4-C5 70°; P2-C4-C5-C6 55°; C4-C5-C6-C7 55°; C5-C6-C7-F8 56°        0.32
4          C1-P2-C4-C5 175°; P2-C4-C5-C6 173°; C4-C5-C6-C7 62°; C5-C6-C7-F8 58°      0.34
5          C1-P2-C4-C5 -77°; P2-C4-C5-C6 176°; C4-C5-C6-C7 63°; C5-C6-C7-F8 59°      0.59